Effects of one substituent, calculated (gas phase, 298.15 K, ±0.02 eV)

Bond dissociation enthalpy:

{"substituent": "carbamoyl", "molecule": "NC(=O)c1ccc(C(=O)O)[nH]1", "product": "NC(=O)c1[c]cc(C(=O)O)[nH]1 + [H]", "bond_dissociation_enthalpy_ev": 5.157}
{"substituent": "cyclopropyl", "molecule": "O=C(O)c1ccc(C2CC2)[nH]1", "product": "O=C(O)c1c[c]c(C2CC2)[nH]1 + [H]", "bond_dissociation_enthalpy_ev": 5.178}
{"substituent": "aminomethyl", "molecule": "NCc1ccc(C(=O)O)[nH]1", "product": "NCc1[c]cc(C(=O)O)[nH]1 + [H]", "bond_dissociation_enthalpy_ev": 5.182}
{"substituent": "amino", "molecule": "Nc1ccc(C(=O)O)[nH]1", "product": "Nc1[c]cc(C(=O)O)[nH]1 + [H]", "bond_dissociation_enthalpy_ev": 5.204}
{"substituent": "ethynyl", "molecule": "C#Cc1ccc(C(=O)O)[nH]1", "product": "C#Cc1[c]cc(C(=O)O)[nH]1 + [H]", "bond_dissociation_enthalpy_ev": 5.221}
{"substituent": "methoxycarbonyl", "molecule": "COC(=O)c1ccc(C(=O)O)[nH]1", "product": "COC(=O)c1[c]cc(C(=O)O)[nH]1 + [H]", "bond_dissociation_enthalpy_ev": 5.223}
{"substituent": "cyano", "molecule": "N#Cc1ccc(C(=O)O)[nH]1", "product": "N#Cc1[c]cc(C(=O)O)[nH]1 + [H]", "bond_dissociation_enthalpy_ev": 5.241}
{"substituent": "acetoxy", "molecule": "CC(=O)Oc1ccc(C(=O)O)[nH]1", "product": "CC(=O)Oc1[c]cc(C(=O)O)[nH]1 + [H]", "bond_dissociation_enthalpy_ev": 5.247}

{"substituent": "methoxy", "molecule": "COc1ccc(C(F)(F)F)[nH]1", "product": "COc1[c]cc(C(F)(F)F)[nH]1 + [H]", "bond_dissociation_enthalpy_ev": 5.205}
{"substituent": "amino", "molecule": "Nc1ccc(C(F)(F)F)[nH]1", "product": "Nc1[c]cc(C(F)(F)F)[nH]1 + [H]", "bond_dissociation_enthalpy_ev": 5.206}
{"substituent": "hydroxy", "molecule": "Oc1ccc(C(F)(F)F)[nH]1", "product": "Oc1[c]cc(C(F)(F)F)[nH]1 + [H]", "bond_dissociation_enthalpy_ev": 5.212}
{"substituent": "formyl", "molecule": "O=Cc1ccc(C(F)(F)F)[nH]1", "product": "O=Cc1[c]cc(C(F)(F)F)[nH]1 + [H]", "bond_dissociation_enthalpy_ev": 5.215}
{"substituent": "mercapto", "molecule": "FC(F)(F)c1ccc(S)[nH]1", "product": "FC(F)(F)c1c[c]c(S)[nH]1 + [H]", "bond_dissociation_enthalpy_ev": 5.230}
{"substituent": "carboxy", "molecule": "O=C(O)c1ccc(C(F)(F)F)[nH]1", "product": "O=C(O)c1[c]cc(C(F)(F)F)[nH]1 + [H]", "bond_dissociation_enthalpy_ev": 5.241}
{"substituent": "bromo", "molecule": "FC(F)(F)c1ccc(Br)[nH]1", "product": "FC(F)(F)c1c[c]c(Br)[nH]1 + [H]", "bond_dissociation_enthalpy_ev": 5.253}
{"substituent": "methylsulfonyl", "molecule": "CS(=O)(=O)c1ccc(C(F)(F)F)[nH]1", "product": "CS(=O)(=O)c1[c]cc(C(F)(F)F)[nH]1 + [H]", "bond_dissociation_enthalpy_ev": 5.257}

Hydrolysis of the phosphate with O:

{"substituent": "trifluoromethoxy", "molecule": "O=P(O)(O)Oc1cccc(OC(F)(F)F)c1", "product": "O=P(O)(O)O + Oc1cccc(OC(F)(F)F)c1", "reaction_enthalpy_ev": -0.068}
{"substituent": "methoxy", "molecule": "COc1cccc(OP(=O)(O)O)c1", "product": "COc1cccc(O)c1 + O=P(O)(O)O", "reaction_enthalpy_ev": -0.048}
{"substituent": "mercapto", "molecule": "O=P(O)(O)Oc1cccc(S)c1", "product": "O=P(O)(O)O + Oc1cccc(S)c1", "reaction_enthalpy_ev": -0.043}
{"substituent": "H", "molecule": "O=P(O)(O)Oc1ccccc1 (phenyl phosphate)", "product": "O=P(O)(O)O + Oc1ccccc1", "reaction_enthalpy_ev": -0.040}
{"substituent": "trimethylsilyl", "molecule": "C[Si](C)(C)c1cccc(OP(=O)(O)O)c1", "product": "C[Si](C)(C)c1cccc(O)c1 + O=P(O)(O)O", "reaction_enthalpy_ev": -0.027}
{"substituent": "phenyl", "molecule": "O=P(O)(O)Oc1cccc(-c2ccccc2)c1", "product": "O=P(O)(O)O + Oc1cccc(-c2ccccc2)c1", "reaction_enthalpy_ev": -0.025}
{"substituent": "methylthio", "molecule": "CSc1cccc(OP(=O)(O)O)c1", "product": "CSc1cccc(O)c1 + O=P(O)(O)O", "reaction_enthalpy_ev": -0.024}
{"substituent": "2-oxopropyl", "molecule": "CC(=O)Cc1cccc(OP(=O)(O)O)c1", "product": "CC(=O)Cc1cccc(O)c1 + O=P(O)(O)O", "reaction_enthalpy_ev": 0.018}